Calculated effects of one substituent (isolated molecules, 298.15 K, ±0.02 eV)

**Bond dissociation enthalpy**

substituent: molecule | product | bond dissociation enthalpy (eV)
- methylthio: CSCNS(=O)(=O)c1cccc(C(F)(F)F)c1 | CS[CH]NS(=O)(=O)c1cccc(C(F)(F)F)c1 + [H] | 3.955
- vinyl: C=CCNS(=O)(=O)c1cccc(C(F)(F)F)c1 | C=C[CH]NS(=O)(=O)c1cccc(C(F)(F)F)c1 + [H] | 3.510
- dimethylamino: CN(C)CNS(=O)(=O)c1cccc(C(F)(F)F)c1 | CN(C)[CH]NS(=O)(=O)c1cccc(C(F)(F)F)c1 + [H] | 3.957
- carboxy: O=C(O)CNS(=O)(=O)c1cccc(C(F)(F)F)c1 | O=C(O)[CH]NS(=O)(=O)c1cccc(C(F)(F)F)c1 + [H] | 3.743
- amino: NCNS(=O)(=O)c1cccc(C(F)(F)F)c1 | N[CH]NS(=O)(=O)c1cccc(C(F)(F)F)c1 + [H] | 3.930
- hydroxymethyl: O=S(=O)(NCCO)c1cccc(C(F)(F)F)c1 | O=S(=O)(N[CH]CO)c1cccc(C(F)(F)F)c1 + [H] | 4.145
- ethynyl: C#CCNS(=O)(=O)c1cccc(C(F)(F)F)c1 | C#C[CH]NS(=O)(=O)c1cccc(C(F)(F)F)c1 + [H] | 3.674
- hydroxy: O=S(=O)(NCO)c1cccc(C(F)(F)F)c1 | O=S(=O)(N[CH]O)c1cccc(C(F)(F)F)c1 + [H] | 4.124
- formyl: O=CCNS(=O)(=O)c1cccc(C(F)(F)F)c1 | O=C[CH]NS(=O)(=O)c1cccc(C(F)(F)F)c1 + [H] | 3.535
- isopropyl: CC(C)CNS(=O)(=O)c1cccc(C(F)(F)F)c1 | CC(C)[CH]NS(=O)(=O)c1cccc(C(F)(F)F)c1 + [H] | 4.120
- aminomethyl: NCCNS(=O)(=O)c1cccc(C(F)(F)F)c1 | NC[CH]NS(=O)(=O)c1cccc(C(F)(F)F)c1 + [H] | 4.080
- methyl: CCNS(=O)(=O)c1cccc(C(F)(F)F)c1 | C[CH]NS(=O)(=O)c1cccc(C(F)(F)F)c1 + [H] | 4.097

**Deprotonation enthalpy**

substituent: molecule | product | deprotonation enthalpy (eV)
- amino: C=CCOC(=O)C(N)O | C=CCOC(=O)C(N)[O-] | 15.706
- carbamoyl: C=CCOC(=O)C(O)C(N)=O | C=CCOC(=O)C([O-])C(N)=O | 15.329
- aminomethyl: C=CCOC(=O)C(O)CN | C=CCOC(=O)C([O-])CN | 15.824
- tert-butyl: C=CCOC(=O)C(O)C(C)(C)C | C=CCOC(=O)C([O-])C(C)(C)C | 15.850
- benzyl: C=CCOC(=O)C(O)Cc1ccccc1 | C=CCOC(=O)C([O-])Cc1ccccc1 | 15.799
- trifluoromethyl: C=CCOC(=O)C(O)C(F)(F)F | C=CCOC(=O)C([O-])C(F)(F)F | 15.242
- cyclopropyl: C=CCOC(=O)C(O)C1CC1 | C=CCOC(=O)C([O-])C1CC1 | 15.882
- acetamido: C=CCOC(=O)C(O)NC(C)=O | C=CCOC(=O)C([O-])NC(C)=O | 15.411
- ethynyl: C#CC(O)C(=O)OCC=C | C#CC([O-])C(=O)OCC=C | 15.560
- phenyl: C=CCOC(=O)C(O)c1ccccc1 | C=CCOC(=O)C([O-])c1ccccc1 | 15.563
- formyl: C=CCOC(=O)C(O)C=O | C=CCOC(=O)C([O-])C=O | 15.458
- fluoro: C=CCOC(=O)C(O)F | C=CCOC(=O)C([O-])F | 15.078

substituent: molecule | product | deprotonation enthalpy (eV)
- methylsulfonyl: CS(=O)(=O)COc1cccc(O)c1 | CS(=O)(=O)[CH-]Oc1cccc(O)c1 | 15.499
- acetyl: CC(=O)COc1cccc(O)c1 | CC(=O)[CH-]Oc1cccc(O)c1 | 15.518
- carboxy: O=C(O)COc1cccc(O)c1 | O=C(O)[CH-]Oc1cccc(O)c1 | 15.498
- carbamoyl: NC(=O)COc1cccc(O)c1 | NC(=O)[CH-]Oc1cccc(O)c1 | 15.878
- formyl: O=CCOc1cccc(O)c1 | O=C[CH-]Oc1cccc(O)c1 | 15.242
- methoxycarbonyl: COC(=O)COc1cccc(O)c1 | COC(=O)[CH-]Oc1cccc(O)c1 | 15.737
- nitro: O=[N+]([O-])COc1cccc(O)c1 | O=[N+]([O-])[CH-]Oc1cccc(O)c1 | 15.067
- cyano: N#CCOc1cccc(O)c1 | N#C[CH-]Oc1cccc(O)c1 | 15.661